Calculated bonds broken and formed (gas phase, 298.15 K, bond dissociation enthalpies in kcal/mol, from a machine-learned potential, ±0.6 kcal/mol):

COc1ccc(C(C)(N)O)cc1 + CCl → COc1ccc(C(C)(C)O)cc1 + NCl
Broken: C-N in COc1ccc(C(C)(N)O)cc1 78.2, C-Cl in CCl 83.6
Formed: C-C in COc1ccc(C(C)(C)O)cc1 75.3, N-Cl in NCl 61.3
ΔH = 161.8 - 136.6 = 25.2 kcal/mol